## Heats of reaction, computed (gas phase, 298.15 K, from a machine-learned potential, ±3 kJ/mol)

reaction: type | reaction enthalpy (kJ/mol) | Gibbs energy of reaction (kJ/mol)
COC(=O)C1CC(Cl)N(C=O)C1 + hydrogen chloride, Cl ⇌ COC(=O)C1CCN(C=O)C1 + chlorine, ClCl: reverse of the chlorination of a saturated carbon | 136.2 | 135.3
COC(=O)C1CCN(C(=O)O)C1 + water, O ⇌ COC(=O)C1CCN(C=O)C1 + hydrogen peroxide, OO: reverse of the oxidation of the C(=O)-H group with hydrogen peroxide | 349.9 | 343.8
CCc1nc(CO)ncc1C(O)(OC)c1cc([N+](=O)[O-])ncn1 ⇌ CCc1nc(CO)ncc1C(=O)c1cc([N+](=O)[O-])ncn1 + methanol, CO: reverse of the addition of methanol to the carbonyl group | 37.5 | -18.0
CCc1nc(CO)ncc1C(=O)c1ncnc([N+](=O)[O-])c1[N+](=O)[O-] + water, O ⇌ CCc1nc(CO)ncc1C(=O)c1cc([N+](=O)[O-])ncn1 + nitric acid, O[N+](=O)[O-]: reverse of the nitration of the aromatic ring with nitric acid | 60.6 | 53.9
Nc1cnc([N+](=O)[O-])cc1Cc1ccccc1 + water, O ⇌ Nc1cnccc1Cc1ccccc1 + nitric acid, O[N+](=O)[O-]: reverse of the nitration of the aromatic ring with nitric acid | 129.2 | 122.3
Nc1cnccc1Cc1ccc([N+](=O)[O-])cc1 + water, O ⇌ Nc1cnccc1Cc1ccccc1 + nitric acid, O[N+](=O)[O-]: reverse of the nitration of the aromatic ring with nitric acid | 126.2 | 119.7
O=CCC(=O)C(O)(O)C[N+](=O)[O-] ⇌ O=CCC(=O)C(=O)C[N+](=O)[O-] + water, O: reverse of the hydration of the carbonyl group | 57.3 | 3.2
O=CCC(=O)C(O)C[N+](=O)[O-] ⇌ O=CCC(=O)C(=O)C[N+](=O)[O-] + hydrogen, [H][H]: reverse of the hydrogenation of the C=O bond | 102.9 | 62.0